## Calculated bond strengths (isolated molecules, 298.15 K, machine-learned potential, ±0.5 kcal/mol)

### CC(C)C(C)CCl

| bond | radicals formed | bond dissociation enthalpy (kcal/mol) |
| --- | --- | --- |
| C-C | methyl radical, [CH3] + C[CH]C(C)CCl | 87.5 |
| C-C | isopropyl radical, C[CH]C + C[CH]CCl | 84.1 |
| C-C | CC(C)[CH]CCl + methyl radical, [CH3] | 86.8 |
| C-C | C[CH]C(C)C + [CH2]Cl | 86.8 |
| C-Cl | [CH2]C(C)C(C)C + chlorine atom, [Cl] | 85.3 |
| C-H | [CH2]C(C)C(C)CCl + hydrogen atom, [H] | 101.5 |
| C-H | C[C](C)C(C)CCl + hydrogen atom, [H] | 96.6 |
| C-H | C[C](CCl)C(C)C + hydrogen atom, [H] | 94.7 |
| C-H | [CH2]C(CCl)C(C)C + hydrogen atom, [H] | 101.8 |
| C-H | CC(C)C(C)[CH]Cl + hydrogen atom, [H] | 97.5 |

### CCc1ccnc(C)n1

| bond | radicals formed | bond dissociation enthalpy (kcal/mol) |
| --- | --- | --- |
| C-C | methyl radical, [CH3] + [CH2]c1ccnc(C)n1 | 80.0 |
| C-C | ethyl radical, [CH2]C + Cc1n[c]ccn1 | 98.6 |
| C-C | CCc1ccn[c]n1 + methyl radical, [CH3] | 102.2 |
| C-H | [CH2]Cc1ccnc(C)n1 + hydrogen atom, [H] | 102.0 |
| C-H | C[CH]c1ccnc(C)n1 + hydrogen atom, [H] | 88.1 |
| C-H | CCc1[c]cnc(C)n1 + hydrogen atom, [H] | 114.2 |
| C-H | CCc1c[c]nc(C)n1 + hydrogen atom, [H] | 106.1 |
| C-H | [CH2]c1nccc(CC)n1 + hydrogen atom, [H] | 92.6 |